# Isomers (calculated, gas phase, 298.15 K)

## C7H14OSi (±0.19 kcal/mol)

{"isomer": "CC(=O)C[C@@H]1CC[C@H]1[SiH3]", "relative_enthalpy_kcal_per_mol": 0.0}
{"isomer": "CC(=O)C[C@@H]1CC[C@@H]1[SiH3]", "relative_enthalpy_kcal_per_mol": 0.6}

## C9H9NO2 (±0.5 kcal/mol)

{"isomer": "N#CC[C@@H](O)/C=C/c1ccco1", "relative_enthalpy_kcal_per_mol": 30.9}
{"isomer": "O=C[C@@H](O)/C=C/c1ccncc1", "relative_enthalpy_kcal_per_mol": 23.4}
{"isomer": "O=C(O)/C=C/Cc1ccncc1", "relative_enthalpy_kcal_per_mol": 0.0}
{"isomer": "N#CC/C=C/[C@@H](O)c1ccco1", "relative_enthalpy_kcal_per_mol": 36.5}

## C12H13F3N2O2 (±0.8 kcal/mol)

{"isomer": "O=C(Nc1ccccc1)N1CC[C@@H](OC(F)(F)F)C1", "relative_enthalpy_kcal_per_mol": 4.7}
{"isomer": "CC(=O)N[C@@H]1CCc2ccncc2[C@@H]1OC(F)(F)F", "relative_enthalpy_kcal_per_mol": 0.0}
{"isomer": "FC(F)(F)Oc1ncc(N/C=C\\[C@@]23CCC[C@@H]2C3)o1", "relative_enthalpy_kcal_per_mol": 63.0}
{"isomer": "O=C(Nc1cccnc1)[C@@H]1OCCC[C@H]1C(F)(F)F", "relative_enthalpy_kcal_per_mol": 12.9}
{"isomer": "C#Cc1c([C@@H](N)OC)ncc(OC(F)(F)F)c1CC", "relative_enthalpy_kcal_per_mol": 67.1}

## C13H20N4O2S (±0.3 kcal/mol)

{"isomer": "O=S(=O)(N[C@@H]1C[C@H]2CCNC[C@@H]2CN1)c1cccnc1", "relative_enthalpy_kcal_per_mol": 0.8}
{"isomer": "O=S(=O)(N[C@@H]1C[C@H]2CCNC[C@H]2CN1)c1cccnc1", "relative_enthalpy_kcal_per_mol": 3.1}
{"isomer": "O=S(=O)(N[C@@H]1C[C@@H]2CCNC[C@H]2CN1)c1cccnc1", "relative_enthalpy_kcal_per_mol": 0.0}
{"isomer": "O=S(=O)(N[C@@H]1C[C@@H]2CCNC[C@@H]2CN1)c1cccnc1", "relative_enthalpy_kcal_per_mol": 8.4}

## C12H14O2 (±0.2 kcal/mol)

{"isomer": "OCC/C=C\\C=C\\Oc1ccccc1", "relative_enthalpy_kcal_per_mol": 1.1}
{"isomer": "OCC/C=C/C=C/Oc1ccccc1", "relative_enthalpy_kcal_per_mol": 0.3}
{"isomer": "OCC/C=C/C=C\\Oc1ccccc1", "relative_enthalpy_kcal_per_mol": 0.0}
{"isomer": "OCC/C=C\\C=C/Oc1ccccc1", "relative_enthalpy_kcal_per_mol": 2.4}

## C14H16O (±0.2 kcal/mol)

{"isomer": "OC[C@H]1C=C[C@H](Cc2ccccc2)C=C1", "relative_enthalpy_kcal_per_mol": 1.3}
{"isomer": "OC[C@H]1C=C[C@@H](Cc2ccccc2)C=C1", "relative_enthalpy_kcal_per_mol": 0.0}

## C9H8N2O (±0.2 kcal/mol)

{"isomer": "N#C/C(Cc1ccccc1)=N/O", "relative_enthalpy_kcal_per_mol": 0.2}
{"isomer": "N#C/C(Cc1ccccc1)=N\\O", "relative_enthalpy_kcal_per_mol": 0.0}

## C12H12O4 (±0.3 kcal/mol)

{"isomer": "COC(=O)C/C=C\\c1cccc(C(=O)O)c1", "relative_enthalpy_kcal_per_mol": 1.3}
{"isomer": "COC(=O)C/C=C/c1cccc(C(=O)O)c1", "relative_enthalpy_kcal_per_mol": 0.0}